Effects of one substituent (computed, gas phase, 298.15 K, from a machine-learned potential, ±0.6 kcal/mol)

Bond dissociation enthalpy

| substituent | molecule | product | bond dissociation enthalpy (kcal/mol) |
| --- | --- | --- | --- |
| chloro | CC(=O)NC(Cl)NC(=O)c1ccccc1 | CC(=O)NC([NH])Cl + O=[C]c1ccccc1 | 95.9 |
| hydroxy | CC(=O)NC(O)NC(=O)c1ccccc1 | CC(=O)NC([NH])O + O=[C]c1ccccc1 | 97.2 |
| isopropyl | CC(=O)NC(NC(=O)c1ccccc1)C(C)C | CC(=O)NC([NH])C(C)C + O=[C]c1ccccc1 | 97.6 |
| formyl | CC(=O)NC(C=O)NC(=O)c1ccccc1 | CC(=O)NC([NH])C=O + O=[C]c1ccccc1 | 99.0 |
| hydroxymethyl | CC(=O)NC(CO)NC(=O)c1ccccc1 | CC(=O)NC([NH])CO + O=[C]c1ccccc1 | 100.5 |

Proton affinity

| substituent | molecule | product | proton affinity (kcal/mol) |
| --- | --- | --- | --- |
| methylthio | CSCNC(=O)C(N)C(C)C | CSCNC(=O)C([NH3+])C(C)C | 222.9 |
| carboxy | CC(C)C(N)C(=O)NCC(=O)O | CC(C)C([NH3+])C(=O)NCC(=O)O | 225.2 |
| isopropenyl | C=C(C)CNC(=O)C(N)C(C)C | C=C(C)CNC(=O)C([NH3+])C(C)C | 225.2 |
| phenyl | CC(C)C(N)C(=O)NCc1ccccc1 | CC(C)C([NH3+])C(=O)NCc1ccccc1 | 227.2 |
| 4-methoxyphenyl | COc1ccc(CNC(=O)C(N)C(C)C)cc1 | COc1ccc(CNC(=O)C([NH3+])C(C)C)cc1 | 227.8 |